## Conformers (computed, isolated molecules, atoms numbered as in the SMILES, hydrogens last, ±0.4 kJ/mol)

### O=P(O)(O)O/C=C/C(F)(F)F

| conformer | shape | relative energy (kJ/mol) |
| --- | --- | --- |
| 1 | O1-P2-O3-H12 35°; O1-P2-O4-H13 27°; O1-P2-O5-C6 34°; P2-O5-C6-C7 166°; C6-C7-C8-F9 1° | 0.00 |
| 2 | O1-P2-O3-H12 -26°; O1-P2-O4-H13 -21°; O1-P2-O5-C6 -54°; P2-O5-C6-C7 23°; C6-C7-C8-F9 0° | 1.94 |
| 3 | O1-P2-O3-H12 -25°; O1-P2-O4-H13 -44°; O1-P2-O5-C6 178°; P2-O5-C6-C7 -178°; C6-C7-C8-F9 1° | 4.91 |
| 4 | O1-P2-O3-H12 -26°; O1-P2-O4-H13 28°; O1-P2-O5-C6 180°; P2-O5-C6-C7 180°; C6-C7-C8-F9 -121° | 5.28 |

### O=P(O)(O)O/C=C\C(F)(F)F

| conformer | shape | relative energy (kJ/mol) |
| --- | --- | --- |
| 1 | O1-P2-O3-H12 -27°; O1-P2-O4-H13 -42°; O1-P2-O5-C6 -29°; P2-O5-C6-C7 -169°; C6-C7-C8-F9 -179° | 0.00 |
| 2 | O1-P2-O3-H12 157°; O1-P2-O4-H13 -27°; O1-P2-O5-C6 -43°; P2-O5-C6-C7 -131°; C6-C7-C8-F9 52° | 0.82 |
| 3 | O1-P2-O3-H12 179°; O1-P2-O4-H13 18°; O1-P2-O5-C6 39°; P2-O5-C6-C7 160°; C6-C7-C8-F9 111° | 4.55 |
| 4 | O1-P2-O3-H12 -67°; O1-P2-O4-H13 7°; O1-P2-O5-C6 -175°; P2-O5-C6-C7 -121°; C6-C7-C8-F9 173° | 5.35 |
| 5 | O1-P2-O3-H12 -19°; O1-P2-O4-H13 -52°; O1-P2-O5-C6 -17°; P2-O5-C6-C7 82°; C6-C7-C8-F9 -116° | 10.08 |

### O=P(O)(O)O/C=C\C1CC1

| conformer | shape | relative energy (kJ/mol) |
| --- | --- | --- |
| 1 | O1-P2-O3-H11 -23°; O1-P2-O4-H12 -36°; O1-P2-O5-C6 -41°; P2-O5-C6-C7 -156°; C6-C7-C8-C9 -144° | 0.00 |
| 2 | O1-P2-O3-H11 -28°; O1-P2-O4-H12 -40°; O1-P2-O5-C6 179°; P2-O5-C6-C7 -160°; C6-C7-C8-C9 -146° | 4.73 |
| 3 | O1-P2-O3-H11 11°; O1-P2-O4-H12 47°; O1-P2-O5-C6 -102°; P2-O5-C6-C7 44°; C6-C7-C8-C9 -122° | 6.87 |
| 4 | O1-P2-O3-H11 -25°; O1-P2-O4-H12 -44°; O1-P2-O5-C6 177°; P2-O5-C6-C7 -176°; C6-C7-C8-C9 36° | 12.40 |
| 5 | O1-P2-O3-H11 -179°; O1-P2-O4-H12 35°; O1-P2-O5-C6 34°; P2-O5-C6-C7 163°; C6-C7-C8-C9 36° | 13.64 |

### O=P(O)(O)O/C=C/CCO

| conformer | shape | relative energy (kJ/mol) |
| --- | --- | --- |
| 1 | O1-P2-O3-H11 -27°; O1-P2-O4-H12 -29°; O1-P2-O5-C6 -45°; P2-O5-C6-C7 -157°; C6-C7-C8-C9 -109° | 0.00 |
| 2 | O1-P2-O3-H11 -30°; O1-P2-O4-H12 -26°; O1-P2-O5-C6 -50°; P2-O5-C6-C7 -2°; C6-C7-C8-C9 -111° | 3.11 |
| 3 | O1-P2-O3-H11 -41°; O1-P2-O4-H12 180°; O1-P2-O5-C6 -32°; P2-O5-C6-C7 -162°; C6-C7-C8-C9 109° | 5.51 |
| 4 | O1-P2-O3-H11 -24°; O1-P2-O4-H12 -24°; O1-P2-O5-C6 -179°; P2-O5-C6-C7 -5°; C6-C7-C8-C9 -109° | 8.18 |
| 5 | O1-P2-O3-H11 -20°; O1-P2-O4-H12 -179°; O1-P2-O5-C6 -41°; P2-O5-C6-C7 -153°; C6-C7-C8-C9 -122° | 8.27 |

### O=P(O)(O)O/C=C\CCO

| conformer | shape | relative energy (kJ/mol) |
| --- | --- | --- |
| 1 | O1-P2-O3-H11 -18°; O1-P2-O4-H12 139°; O1-P2-O5-C6 -57°; P2-O5-C6-C7 -128°; C6-C7-C8-C9 102°; hydrogen bond O4-H···O10 1.74 Å | 0.00 |
| 2 | O1-P2-O3-H11 -19°; O1-P2-O4-H12 141°; O1-P2-O5-C6 -47°; P2-O5-C6-C7 -135°; C6-C7-C8-C9 24°; hydrogen bond O4-H···O10 1.71 Å | 3.84 |
| 3 | O1-P2-O3-H11 47°; O1-P2-O4-H12 9°; O1-P2-O5-C6 -104°; P2-O5-C6-C7 62°; C6-C7-C8-C9 -120°; hydrogen bond O3-H···O10 1.72 Å | 4.10 |
| 4 | O1-P2-O3-H11 148°; O1-P2-O4-H12 -16°; O1-P2-O5-C6 -55°; P2-O5-C6-C7 -128°; C6-C7-C8-C9 15°; hydrogen bond O3-H···O10 1.72 Å | 6.56 |
| 5 | O1-P2-O3-H11 -164°; O1-P2-O4-H12 -13°; O1-P2-O5-C6 -109°; P2-O5-C6-C7 -133°; C6-C7-C8-C9 13°; hydrogen bond O3-H···O10 1.75 Å | 16.18 |

### O=P(O)(O)O/C=C/Cl

| conformer | shape | relative energy (kJ/mol) |
| --- | --- | --- |
| 1 | O1-P2-O3-H9 -23°; O1-P2-O4-H10 -36°; O1-P2-O5-C6 -39°; P2-O5-C6-C7 -153° | 0.00 |
| 2 | O1-P2-O3-H9 24°; O1-P2-O4-H10 19°; O1-P2-O5-C6 56°; P2-O5-C6-C7 -40° | 1.24 |
| 3 | O1-P2-O3-H9 -40°; O1-P2-O4-H10 -27°; O1-P2-O5-C6 178°; P2-O5-C6-C7 -176° | 5.28 |